**Tautomers (computed, gas phase, 298.15 K, machine-learned potential, ±0.4 kcal/mol)**

tautomer A: tautomer B, ΔH (A to B) (kcal/mol), ΔG (A to B) (kcal/mol)
- O=C(NCCl)OCS: OC(=NCCl)OCS, 19.2, 19.6
- O=C(NCCl)OC[N+](=O)[O-]: [O-][N+](O)=COC(O)=NCCl, 36.5, 36.4
- O=C(NCCl)OC[N+](=O)[O-]: O=[N+]([O-])COC(O)=NCCl, 18.8, 19.3
- O=C(NCCl)OC[N+](=O)[O-]: O=C(NCCl)OC=[N+]([O-])O, 17.6, 17.2
- O=C(NCF)OCC1CC1: OC(=NCF)OCC1CC1, 19.3, 19.4
- O=C(NCF)OCCl: OC(=NCF)OCCl, 16.1, 16.6
- O=C(NCF)OCF: OC(=NCF)OCF, 19.3, 19.7
- O=C(NCF)OCO: OCOC(O)=NCF, 19.4, 19.7